**Tautomers (calculated, gas phase, 298.15 K, ±1.4 to 3 kJ/mol)**

tautomer A,tautomer B,ΔH (A to B) (kJ/mol),ΔG (A to B) (kJ/mol),B at equilibrium (%)
O=Cc1ccc(O)cc1,O=C1C=CC(=CO)C=C1,77.9,77.5,<1
O=Cc1ccc(O)cc1,O=CC1=CCC(=O)C=C1,77.1,73.9,<1
O=Cc1ccc(O)cc1,O=CC1C=CC(=O)C=C1,99.8,95.9,<1
CCC(=O)C(=O)F,CC=C(O)C(=O)F,0.7,2.7,25
CNS(=O)(=O)c1c(C=NO)nnn1C(C)=O,CNS(=O)(=O)c1c(CN=O)nnn1C(C)=O,58.1,56.9,<1
CNS(=O)(=O)c1c(C=NO)nnn1C(C)=O,C=C(O)n1nnc(CN=O)c1S(=O)(=O)NC,134.8,136.6,<1
CNS(=O)(=O)c1c(C=NO)nnn1C(C)=O,C=C(O)n1nnc(C=NO)c1S(=O)(=O)NC,83.4,84.1,<1